Acidities, calculated (gas phase, 298.15 K, ±0.02 eV):

**CS(=O)(=O)CC(Cl)Br**

ion formed	atom	deprotonation enthalpy (eV)
[CH2-]S(=O)(=O)CC(Cl)Br	C	15.490

**CS(=O)C(Br)CC1CCC1**

ion formed	atom	deprotonation enthalpy (eV)
CS(=O)[C-](Br)CC1CCC1	C	15.755
[CH2-]S(=O)C(Br)CC1CCC1	C	15.954

**CS(=O)C(Br)CCC(=O)O**

ion formed	atom	deprotonation enthalpy (eV)
CS(=O)C(Br)CCC(=O)[O-]	O	14.461
[CH2-]S(=O)C(Br)CCC(=O)O	C	15.296
CS(=O)[C-](Br)CCC(=O)O	C	15.336
CS(=O)C(Br)C[CH-]C(=O)O	C	15.425

**CS(=O)C(Br)COc1ccccc1**

ion formed	atom	deprotonation enthalpy (eV)
CS(=O)[C-](Br)COc1ccccc1	C	15.348
[CH2-]S(=O)C(Br)COc1ccccc1	C	15.757

**CS(=O)CC(Br)B(O)O**

ion formed	atom	deprotonation enthalpy (eV)
CS(=O)CC(Br)B([O-])O	O	14.832
[CH2-]S(=O)CC(Br)B(O)O	C	15.393

**CS(=O)CC(Br)Oc1ccccc1**

ion formed	atom	deprotonation enthalpy (eV)
[CH2-]S(=O)CC(Br)Oc1ccccc1	C	15.733

**CSC(Br)CC(C)=O**

ion formed	atom	deprotonation enthalpy (eV)
[CH2-]C(=O)CC(Br)SC	C	15.484